**Effects of one substituent, calculated (isolated molecules, 298.15 K, ±0.5 kcal/mol)**

Bond dissociation enthalpy:

| substituent | molecule | product | bond dissociation enthalpy (kcal/mol) |
| --- | --- | --- | --- |
| cyclopropyl | FCCCCCC1CC1 | [CH2]CCF + [CH2]CC1CC1 | 89.2 |
| dimethylamino | CN(C)CCCCCF | [CH2]CN(C)C + [CH2]CCF | 89.0 |
| trifluoromethyl | FCCCCCC(F)(F)F | [CH2]CCF + [CH2]CC(F)(F)F | 90.2 |
| methoxy | COCCCCCF | [CH2]COC + [CH2]CCF | 89.8 |
| tert-butyl | CC(C)(C)CCCCCF | [CH2]CC(C)(C)C + [CH2]CCF | 87.7 |
| acetamido | CC(=O)NCCCCCF | [CH2]CNC(C)=O + [CH2]CCF | 90.0 |
| cyano | N#CCCCCCF | [CH2]CC#N + [CH2]CCF | 90.8 |
| H | CCCCCF | [CH2]C + [CH2]CCF | 88.7 |
| isopropyl | CC(C)CCCCCF | [CH2]CC(C)C + [CH2]CCF | 88.9 |
| nitro | O=[N+]([O-])CCCCCF | [CH2]C[N+](=O)[O-] + [CH2]CCF | 90.9 |
| carbamoyl | NC(=O)CCCCCF | [CH2]CC(N)=O + [CH2]CCF | 89.2 |
| ethynyl | C#CCCCCCF | C#CC[CH2] + [CH2]CCF | 90.3 |
| benzyl | FCCCCCCc1ccccc1 | [CH2]CCF + [CH2]CCc1ccccc1 | 89.3 |
| vinyl | C=CCCCCCF | [CH2]CC=C + [CH2]CCF | 89.3 |
| methoxycarbonyl | COC(=O)CCCCCF | [CH2]CC(=O)OC + [CH2]CCF | 89.1 |
| hydroxymethyl | OCCCCCCF | [CH2]CCO + [CH2]CCF | 89.0 |
| ethyl | CCCCCCCF | [CH2]CCC + [CH2]CCF | 88.7 |
| chloro | FCCCCCCl | [CH2]CCF + [CH2]CCl | 89.2 |
| acetoxy | CC(=O)OCCCCCF | [CH2]COC(C)=O + [CH2]CCF | 90.2 |
| mercapto | FCCCCCS | [CH2]CCF + [CH2]CS | 88.3 |
| phenyl | FCCCCCc1ccccc1 | [CH2]CCF + [CH2]Cc1ccccc1 | 89.8 |
| aminomethyl | NCCCCCCF | [CH2]CCN + [CH2]CCF | 88.6 |
| fluoro | FCCCCCF | [CH2]CF + [CH2]CCF | 89.9 |
| carboxy | O=C(O)CCCCCF | [CH2]CC(=O)O + [CH2]CCF | 88.5 |
| amino | NCCCCCF | [CH2]CN + [CH2]CCF | 89.2 |
| formyl | O=CCCCCCF | [CH2]CC=O + [CH2]CCF | 89.1 |
| methylthio | CSCCCCCF | [CH2]CSC + [CH2]CCF | 88.2 |
| methyl | CCCCCCF | [CH2]CC + [CH2]CCF | 89.0 |
| acetyl | CC(=O)CCCCCF | [CH2]CC(C)=O + [CH2]CCF | 89.5 |
| methylsulfonyl | CS(=O)(=O)CCCCCF | [CH2]CS(C)(=O)=O + [CH2]CCF | 88.6 |
| bromo | FCCCCCBr | [CH2]CCF + [CH2]CBr | 87.4 |
| hydroxy | OCCCCCF | [CH2]CO + [CH2]CCF | 89.1 |

| substituent | molecule | product | bond dissociation enthalpy (kcal/mol) |
| --- | --- | --- | --- |
| methoxy | COc1ccc2cc(C(C)C)oc2c1 | COc1[c]c2oc(C(C)C)cc2cc1 + [H] | 115.1 |
| nitro | CC(C)c1cc2ccc([N+](=O)[O-])cc2o1 | CC(C)c1cc2ccc([N+](=O)[O-])[c]c2o1 + [H] | 117.8 |
| carboxy | CC(C)c1cc2ccc(C(=O)O)cc2o1 | CC(C)c1cc2ccc(C(=O)O)[c]c2o1 + [H] | 116.1 |
| methylsulfonyl | CC(C)c1cc2ccc(S(C)(=O)=O)cc2o1 | CC(C)c1cc2ccc(S(C)(=O)=O)[c]c2o1 + [H] | 116.8 |
| acetyl | CC(=O)c1ccc2cc(C(C)C)oc2c1 | CC(=O)c1[c]c2oc(C(C)C)cc2cc1 + [H] | 114.0 |
| isopropyl | CC(C)c1ccc2cc(C(C)C)oc2c1 | CC(C)c1[c]c2oc(C(C)C)cc2cc1 + [H] | 114.3 |
| acetoxy | CC(=O)Oc1ccc2cc(C(C)C)oc2c1 | CC(=O)Oc1[c]c2oc(C(C)C)cc2cc1 + [H] | 115.5 |
| methoxycarbonyl | COC(=O)c1ccc2cc(C(C)C)oc2c1 | COC(=O)c1[c]c2oc(C(C)C)cc2cc1 + [H] | 115.9 |
| vinyl | C=Cc1ccc2cc(C(C)C)oc2c1 | C=Cc1[c]c2oc(C(C)C)cc2cc1 + [H] | 114.6 |
| methylthio | CSc1ccc2cc(C(C)C)oc2c1 | CSc1[c]c2oc(C(C)C)cc2cc1 + [H] | 114.0 |
| hydroxymethyl | CC(C)c1cc2ccc(CO)cc2o1 | CC(C)c1cc2ccc(CO)[c]c2o1 + [H] | 114.9 |
| H | CC(C)c1cc2ccccc2o1 | CC(C)c1cc2ccc[c]c2o1 + [H] | 114.8 |
| methyl | Cc1ccc2cc(C(C)C)oc2c1 | Cc1[c]c2oc(C(C)C)cc2cc1 + [H] | 114.8 |
| tert-butyl | CC(C)c1cc2ccc(C(C)(C)C)cc2o1 | CC(C)c1cc2ccc(C(C)(C)C)[c]c2o1 + [H] | 113.6 |
| dimethylamino | CC(C)c1cc2ccc(N(C)C)cc2o1 | CC(C)c1cc2ccc(N(C)C)[c]c2o1 + [H] | 113.8 |
| chloro | CC(C)c1cc2ccc(Cl)cc2o1 | CC(C)c1cc2ccc(Cl)[c]c2o1 + [H] | 116.6 |
| aminomethyl | CC(C)c1cc2ccc(CN)cc2o1 | CC(C)c1cc2ccc(CN)[c]c2o1 + [H] | 114.6 |
| carbamoyl | CC(C)c1cc2ccc(C(N)=O)cc2o1 | CC(C)c1cc2ccc(C(N)=O)[c]c2o1 + [H] | 113.0 |
| phenyl | CC(C)c1cc2ccc(-c3ccccc3)cc2o1 | CC(C)c1cc2ccc(-c3ccccc3)[c]c2o1 + [H] | 114.9 |
| hydroxy | CC(C)c1cc2ccc(O)cc2o1 | CC(C)c1cc2ccc(O)[c]c2o1 + [H] | 115.8 |
| mercapto | CC(C)c1cc2ccc(S)cc2o1 | CC(C)c1cc2ccc(S)[c]c2o1 + [H] | 115.0 |
| cyano | CC(C)c1cc2ccc(C#N)cc2o1 | CC(C)c1cc2ccc(C#N)[c]c2o1 + [H] | 116.7 |
| cyclopropyl | CC(C)c1cc2ccc(C3CC3)cc2o1 | CC(C)c1cc2ccc(C3CC3)[c]c2o1 + [H] | 114.4 |
| amino | CC(C)c1cc2ccc(N)cc2o1 | CC(C)c1cc2ccc(N)[c]c2o1 + [H] | 115.6 |
| ethyl | CCc1ccc2cc(C(C)C)oc2c1 | CCc1[c]c2oc(C(C)C)cc2cc1 + [H] | 114.8 |
| acetamido | CC(=O)Nc1ccc2cc(C(C)C)oc2c1 | CC(=O)Nc1[c]c2oc(C(C)C)cc2cc1 + [H] | 115.4 |
| formyl | CC(C)c1cc2ccc(C=O)cc2o1 | CC(C)c1cc2ccc(C=O)[c]c2o1 + [H] | 116.0 |
| bromo | CC(C)c1cc2ccc(Br)cc2o1 | CC(C)c1cc2ccc(Br)[c]c2o1 + [H] | 116.1 |
| ethynyl | C#Cc1ccc2cc(C(C)C)oc2c1 | C#Cc1[c]c2oc(C(C)C)cc2cc1 + [H] | 116.2 |
| trifluoromethyl | CC(C)c1cc2ccc(C(F)(F)F)cc2o1 | CC(C)c1cc2ccc(C(F)(F)F)[c]c2o1 + [H] | 116.4 |
| fluoro | CC(C)c1cc2ccc(F)cc2o1 | CC(C)c1cc2ccc(F)[c]c2o1 + [H] | 117.5 |

Proton affinity:

| substituent | molecule | product | proton affinity (kcal/mol) |
| --- | --- | --- | --- |
| trifluoromethyl | Nc1cccc(C(F)(F)F)n1 | Nc1cccc(C(F)(F)F)[nH+]1 | 216.9 |
| acetyl | CC(=O)c1cccc(N)n1 | CC(=O)c1cccc(N)[nH+]1 | 228.2 |
| vinyl | C=Cc1cccc(N)n1 | C=Cc1cccc(N)[nH+]1 | 228.5 |
| hydroxymethyl | Nc1cccc(CO)n1 | Nc1cccc(CO)[nH+]1 | 231.0 |
| bromo | Nc1cccc(Br)n1 | Nc1cccc(Br)[nH+]1 | 220.6 |
| methoxy | COc1cccc(N)n1 | COc1cccc(N)[nH+]1 | 226.9 |
| amino | Nc1cccc(N)n1 | Nc1cccc(N)[nH+]1 | 227.7 |
| mercapto | Nc1cccc(S)n1 | Nc1cccc(S)[nH+]1 | 223.2 |
| phenyl | Nc1cccc(-c2ccccc2)n1 | Nc1cccc(-c2ccccc2)[nH+]1 | 231.2 |
| formyl | Nc1cccc(C=O)n1 | Nc1cccc(C=O)[nH+]1 | 224.3 |
| carboxy | Nc1cccc(C(=O)O)n1 | Nc1cccc(C(=O)O)[nH+]1 | 224.2 |
| tert-butyl | CC(C)(C)c1cccc(N)n1 | CC(C)(C)c1cccc(N)[nH+]1 | 232.0 |
| dimethylamino | CN(C)c1cccc(N)n1 | CN(C)c1cccc(N)[nH+]1 | 233.2 |
| carbamoyl | NC(=O)c1cccc(N)n1 | NC(=O)c1cccc(N)[nH+]1 | 226.1 |
| methylthio | CSc1cccc(N)n1 | CSc1cccc(N)[nH+]1 | 227.3 |
| cyclopropyl | Nc1cccc(C2CC2)n1 | Nc1cccc(C2CC2)[nH+]1 | 231.6 |
| fluoro | Nc1cccc(F)n1 | Nc1cccc(F)[nH+]1 | 215.8 |
| benzyl | Nc1cccc(Cc2ccccc2)n1 | Nc1cccc(Cc2ccccc2)[nH+]1 | 234.6 |
| ethynyl | C#Cc1cccc(N)n1 | C#Cc1cccc(N)[nH+]1 | 226.7 |
| aminomethyl | NCc1cccc(N)n1 | NCc1cccc(N)[nH+]1 | 236.8 |
| cyano | N#Cc1cccc(N)n1 | N#Cc1cccc(N)[nH+]1 | 214.0 |
| chloro | Nc1cccc(Cl)n1 | Nc1cccc(Cl)[nH+]1 | 219.9 |
| isopropyl | CC(C)c1cccc(N)n1 | CC(C)c1cccc(N)[nH+]1 | 231.1 |
| methylsulfonyl | CS(=O)(=O)c1cccc(N)n1 | CS(=O)(=O)c1cccc(N)[nH+]1 | 220.1 |
| acetamido | CC(=O)Nc1cccc(N)n1 | CC(=O)Nc1cccc(N)[nH+]1 | 232.9 |
| H | Nc1ccccn1 | Nc1cccc[nH+]1 | 226.7 |
| acetoxy | CC(=O)Oc1cccc(N)n1 | CC(=O)Oc1cccc(N)[nH+]1 | 227.9 |
| hydroxy | Nc1cccc(O)n1 | Nc1cccc(O)[nH+]1 | 222.1 |
| ethyl | CCc1cccc(N)n1 | CCc1cccc(N)[nH+]1 | 230.5 |
| nitro | Nc1cccc([N+](=O)[O-])n1 | Nc1cccc([N+](=O)[O-])[nH+]1 | 214.7 |
| methoxycarbonyl | COC(=O)c1cccc(N)n1 | COC(=O)c1cccc(N)[nH+]1 | 230.6 |